**Computed isomers (isolated molecules, 298.15 K, from a machine-learned potential, ±0.2 kcal/mol)**

C12H10N4O2

{"isomer": "CC(=O)c1cc(/N=C/n2cncn2)ccc1C=O", "delta_h_relative_to_the_lowest_isomer_listed_kcal_per_mol": 0.0}
{"isomer": "CC(=O)c1cc(/N=C\\n2cncn2)ccc1C=O", "delta_h_relative_to_the_lowest_isomer_listed_kcal_per_mol": 3.7}

C14H17ClO2

{"isomer": "COC(=O)[C@@H]1CC[C@@H](c2ccc(Cl)cc2)CC1", "delta_h_relative_to_the_lowest_isomer_listed_kcal_per_mol": 0.0}
{"isomer": "COC(=O)[C@@H]1CC[C@H](c2ccc(Cl)cc2)CC1", "delta_h_relative_to_the_lowest_isomer_listed_kcal_per_mol": 0.3}

C9H11NS

{"isomer": "CS/C=C/c1cccc(N)c1", "delta_h_relative_to_the_lowest_isomer_listed_kcal_per_mol": 0.0}
{"isomer": "CS/C=C\\c1cccc(N)c1", "delta_h_relative_to_the_lowest_isomer_listed_kcal_per_mol": 0.2}

C7H11NO

{"isomer": "CC#CC/C(=N\\C)OC", "delta_h_relative_to_the_lowest_isomer_listed_kcal_per_mol": 0.0}
{"isomer": "CC#CC/C(=N/C)OC", "delta_h_relative_to_the_lowest_isomer_listed_kcal_per_mol": 3.6}